Reaction enthalpies from bond strengths, calculated (isolated molecules, 298.15 K, bond dissociation enthalpies in kJ/mol, ±2 kJ/mol):

NCC1CCC(=O)C(C(F)(F)F)C1 + hydrogen, [H][H] -> O=C1CCCCC1C(F)(F)F + methylamine, CN
Broken: C-C in NCC1CCC(=O)C(C(F)(F)F)C1 343.7, H-H in hydrogen, [H][H] 435.4
Formed: C-H in O=C1CCCCC1C(F)(F)F 416.9, C-H in methylamine, CN 387.8
ΔH = 779.1 - 804.7 = -25.6 kJ/mol

CCc1cccc2ccc(CO)cc12 + hydrogen chloride, Cl -> OCCl + 1-ethylnaphthalene, CCc1cccc2ccccc12
Broken: C-C in CCc1cccc2ccc(CO)cc12 416.6, Cl-H in hydrogen chloride, Cl 431.1
Formed: C-Cl in OCCl 348.1, C-H in 1-ethylnaphthalene, CCc1cccc2ccccc12 471.1
ΔH = 847.7 - 819.2 = 28.5 kJ/mol